Geometry (calculated, gas phase, Å, at the energy minimum)

20
C6H9NO3S
C 2.211 2.165 -2.850
C -0.421 -0.390 0.896
H 2.392 1.145 -3.181
O 0.400 -0.505 3.372
H 0.718 1.556 -0.266
C -0.970 -1.446 1.801
O -0.792 -2.212 3.984
H -1.134 0.102 -2.266
O -1.020 -0.570 -0.370
C -0.639 0.309 -1.328
H -2.177 -3.087 2.252
C -1.863 -2.378 1.503
H 2.793 2.376 -1.956
S 0.453 2.433 -2.541
H 0.665 -0.480 0.824
H -0.646 0.604 1.290
H 2.504 2.860 -3.634
N -0.419 -1.394 3.161
C 0.213 1.333 -1.196
H -2.268 -2.419 0.505

Structure: C=C(CO/C=C/SC)[N+](=O)[O-]

20
C6H9NO3S
C 0.985 1.833 0.206
O -0.164 4.147 0.680
C -1.273 1.156 -0.716
O 1.374 0.502 -0.061
H -0.898 0.178 -0.978
N -0.978 3.370 0.191
O -2.148 3.632 -0.028
C 0.753 -1.657 0.617
H 0.401 -4.433 -0.050
C 1.028 -0.387 0.916
H 1.042 -0.016 1.934
H 1.616 2.479 -0.401
H -1.146 -3.619 -0.409
H -2.298 1.421 -0.923
H 1.157 2.088 1.253
H 0.564 -2.360 1.416
C -0.463 2.037 -0.145
S 0.753 -2.257 -1.024
C -0.133 -3.804 -0.757
H -0.172 -4.308 -1.719

Structure: C=C(CO/C=C\SC)[N+](=O)[O-]

20
C5H9F3O2S
C -0.092 -1.122 1.708
C 0.064 -0.067 0.621
H -0.600 -1.989 1.292
O -0.882 -0.666 2.782
C 0.765 -0.621 -0.606
S 1.037 1.307 1.292
H -0.494 0.158 3.092
C -0.704 -1.301 -2.306
H -0.922 0.314 0.356
F 0.099 -0.955 -3.320
H 0.559 2.517 -0.746
C 0.373 2.668 0.315
H 0.890 3.568 0.636
H 0.900 -1.441 2.049
O -0.024 -1.665 -1.216
F -1.450 -2.316 -2.696
H 0.970 0.162 -1.334
H -0.692 2.781 0.495
H 1.707 -1.086 -0.326
F -1.504 -0.246 -2.088

Structure: CS[C@H](CO)COC(F)(F)F